**Reaction thermochemistry, computed (isolated molecules, 298.15 K, from a machine-learned potential, ±0.04 eV)**

{"reaction": "CC(C)(C)c1cccc(C(=O)NCCN)c1 + O[N+](=O)[O-] (nitric acid) ⇌ CC(C)(C)c1cccc(C(=O)NCCN)c1[N+](=O)[O-] + O (water)", "type": "nitration of the aromatic ring with nitric acid", "heat_of_reaction_ev": -0.928, "delta_g_ev": -0.842}
{"reaction": "CC(C)(C)c1cccc(C(=O)NCCN)c1 + O[N+](=O)[O-] (nitric acid) ⇌ CC(C)(C)c1cc(C(=O)NCCN)cc([N+](=O)[O-])c1 + O (water)", "type": "nitration of the aromatic ring with nitric acid", "heat_of_reaction_ev": -1.353, "delta_g_ev": -1.290}
{"reaction": "CC(C)(C)c1cccc(C(=O)NCCN)c1 + ClCl (chlorine) ⇌ CC(C)(C)c1cccc(C(=O)NCC(N)Cl)c1 + Cl (hydrogen chloride)", "type": "chlorination of a saturated carbon", "heat_of_reaction_ev": -1.518, "delta_g_ev": -1.476}
{"reaction": "CC(C)(C)c1cccc(C(=O)NCCN)c1 + ClCl (chlorine) ⇌ CC(C)(C)c1cccc(C(=O)NC(Cl)CN)c1 + Cl (hydrogen chloride)", "type": "chlorination of a saturated carbon", "heat_of_reaction_ev": -1.428, "delta_g_ev": -1.380}
{"reaction": "CC(C)(C)c1cccc(C(=O)NCCl)c1 + O[N+](=O)[O-] (nitric acid) ⇌ CC(C)(C)c1ccc([N+](=O)[O-])c(C(=O)NCCl)c1 + O (water)", "type": "nitration of the aromatic ring with nitric acid", "heat_of_reaction_ev": -1.095, "delta_g_ev": -1.035}
{"reaction": "CC(C)(C)c1cccc(C(=O)NCCl)c1 + ClCl (chlorine) ⇌ CC(C)(C)c1cccc(C(=O)NC(Cl)Cl)c1 + Cl (hydrogen chloride)", "type": "chlorination of a saturated carbon", "heat_of_reaction_ev": -1.133, "delta_g_ev": -1.102}
{"reaction": "CC(C)(C)c1cccc(C(=O)NCCl)c1 + ClCl (chlorine) ⇌ CC(C)(C)c1ccc(Cl)c(C(=O)NCCl)c1 + Cl (hydrogen chloride)", "type": "chlorination of the aromatic ring", "heat_of_reaction_ev": -1.180, "delta_g_ev": -1.146}
{"reaction": "CC(C)(C)c1cccc(C(=O)NCCl)c1 + ClCl (chlorine) ⇌ CC(C)(CCl)c1cccc(C(=O)NCCl)c1 + Cl (hydrogen chloride)", "type": "chlorination of a saturated carbon", "heat_of_reaction_ev": -1.236, "delta_g_ev": -1.200}
{"reaction": "CC(C)(C)c1cccc(C(=O)NCF)c1 + ClCl (chlorine) ⇌ CC(C)(C)c1ccc(Cl)c(C(=O)NCF)c1 + Cl (hydrogen chloride)", "type": "chlorination of the aromatic ring", "heat_of_reaction_ev": -1.166, "delta_g_ev": -1.144}
{"reaction": "CC(C)(C)c1cccc(C(=O)NCF)c1 + C (methane) ⇌ CC(C)C (isobutane) + Cc1cccc(C(=O)NCF)c1", "type": "exchange of groups with methane", "heat_of_reaction_ev": 0.142, "delta_g_ev": 0.007}
{"reaction": "CC(C)(C)c1cccc(C(=O)NCF)c1 + ClCl (chlorine) ⇌ CC(C)(C)c1cc(Cl)cc(C(=O)NCF)c1 + Cl (hydrogen chloride)", "type": "chlorination of the aromatic ring", "heat_of_reaction_ev": -1.175, "delta_g_ev": -1.138}
{"reaction": "CC(C)(C)c1cccc(C(=O)NCF)c1 + O[N+](=O)[O-] (nitric acid) ⇌ CC(C)(C)c1ccc([N+](=O)[O-])c(C(=O)NCF)c1 + O (water)", "type": "nitration of the aromatic ring with nitric acid", "heat_of_reaction_ev": -1.076, "delta_g_ev": -1.021}
{"reaction": "CC(C)CNC(=O)c1cccc(C#N)c1 + C (methane) ⇌ CC(C)C (isobutane) + CNC(=O)c1cccc(C#N)c1", "type": "exchange of groups with methane", "heat_of_reaction_ev": 0.218, "delta_g_ev": 0.120}
{"reaction": "CC(C)CNC(=O)c1cccc(C#N)c1 + O[N+](=O)[O-] (nitric acid) ⇌ CC(C)CNC(=O)c1cc(C#N)cc([N+](=O)[O-])c1 + O (water)", "type": "nitration of the aromatic ring with nitric acid", "heat_of_reaction_ev": -1.183, "delta_g_ev": -1.117}
{"reaction": "CC(C)CNC(=O)c1cccc(C#N)c1 + C (methane) ⇌ CC (ethane) + CCCNC(=O)c1cccc(C#N)c1", "type": "exchange of groups with methane", "heat_of_reaction_ev": 0.202, "delta_g_ev": 0.147}
{"reaction": "CC(C)CNC(=O)c1cccc(C#N)c1 + ClCl (chlorine) ⇌ CC(C)CNC(=O)c1ccc(Cl)c(C#N)c1 + Cl (hydrogen chloride)", "type": "chlorination of the aromatic ring", "heat_of_reaction_ev": -1.180, "delta_g_ev": -1.147}
{"reaction": "CC(C)CNC(=O)c1cccc(C(C)(C)C)c1 + ClCl (chlorine) ⇌ CC(C)C(Cl)NC(=O)c1cccc(C(C)(C)C)c1 + Cl (hydrogen chloride)", "type": "chlorination of a saturated carbon", "heat_of_reaction_ev": -1.362, "delta_g_ev": -1.320}
{"reaction": "CC(C)CNC(=O)c1cccc(C(C)(C)C)c1 + C (methane) ⇌ CC(C)C (isobutane) + Cc1cccc(C(=O)NCC(C)C)c1", "type": "exchange of groups with methane", "heat_of_reaction_ev": 0.143, "delta_g_ev": 0.007}
{"reaction": "CC(C)CNC(=O)c1cccc(C(C)(C)C)c1 + C (methane) ⇌ CC(C)C (isobutane) + CNC(=O)c1cccc(C(C)(C)C)c1", "type": "exchange of groups with methane", "heat_of_reaction_ev": 0.220, "delta_g_ev": 0.117}
{"reaction": "CC(C)CNC(=O)c1cccc(C(C)(C)C)c1 + ClCl (chlorine) ⇌ CC(C)CNC(=O)c1cc(Cl)cc(C(C)(C)C)c1 + Cl (hydrogen chloride)", "type": "chlorination of the aromatic ring", "heat_of_reaction_ev": -1.276, "delta_g_ev": -1.248}
{"reaction": "CC(C)CNC(=O)c1cccc(C(F)(F)F)c1 + C (methane) ⇌ CCC (propane) + CCNC(=O)c1cccc(C(F)(F)F)c1", "type": "exchange of groups with methane", "heat_of_reaction_ev": 0.212, "delta_g_ev": 0.113}
{"reaction": "CC(C)CNC(=O)c1cccc(C(F)(F)F)c1 + O (water) ⇌ CC(C)CN + O=C(O)c1cccc(C(F)(F)F)c1", "type": "hydrolysis of the C(=O)-N bond", "heat_of_reaction_ev": 0.298, "delta_g_ev": 0.216}
{"reaction": "CC(C)CNC(=O)c1cccc(C(F)(F)F)c1 + O[N+](=O)[O-] (nitric acid) ⇌ CC(C)CNC(=O)c1ccc([N+](=O)[O-])c(C(F)(F)F)c1 + O (water)", "type": "nitration of the aromatic ring with nitric acid", "heat_of_reaction_ev": -0.924, "delta_g_ev": -0.848}
{"reaction": "CC(C)CNC(=O)c1cccc(C(F)(F)F)c1 + ClCl (chlorine) ⇌ CC(C)C(Cl)NC(=O)c1cccc(C(F)(F)F)c1 + Cl (hydrogen chloride)", "type": "chlorination of a saturated carbon", "heat_of_reaction_ev": -1.326, "delta_g_ev": -1.287}